Enthalpies of isomers (computed, gas phase, 298.15 K, machine-learned potential, ±0.9 kJ/mol)

C6H10N2O3

isomer	relative enthalpy (kJ/mol)
NC(=O)[C@H]1CCC[C@@H]1[N+](=O)[O-]	0.0
NC(=O)[C@H]1CCC[C@H]1[N+](=O)[O-]	10.9

C5H11ClNP

isomer	relative enthalpy (kJ/mol)
CP(C)[C@H]1C[N@]1CCl	0.0
CP(C)[C@H]1C[N@@]1CCl	3.6

C8H17NO2

isomer	relative enthalpy (kJ/mol)
CCO[C@H]1CCN[C@@H](C)[C@@H]1O	0.0
CCO[C@H]1CCN[C@H](C)[C@H]1O	1.6
CCO[C@H]1CCN[C@@H](C)[C@H]1O	2.8
CCO[C@H]1CCN[C@H](C)[C@@H]1O	4.1